Proton affinity by substituent (computed, gas phase, 298.15 K, from a machine-learned potential, ±1.9 kJ/mol)

substituent: molecule; product; proton affinity (kJ/mol)
- cyano: N#CCNC(=O)CC#N; N#CCNC(=[OH+])CC#N; 789.1
- bromo: N#CCC(=O)NCBr; N#CCC(=[OH+])NCBr; 806.1
- methylthio: CSCNC(=O)CC#N; CSCNC(=[OH+])CC#N; 829.7
- ethynyl: C#CCNC(=O)CC#N; C#CCNC(=[OH+])CC#N; 830.0
- formyl: N#CCC(=O)NCC=O; N#CCC(=[OH+])NCC=O; 833.9
- amino: N#CCC(=O)NCN; N#CCC(=[OH+])NCN; 844.4
- methoxycarbonyl: COC(=O)CNC(=O)CC#N; COC(=O)CNC(=[OH+])CC#N; 868.5
- acetoxy: CC(=O)OCNC(=O)CC#N; CC(=O)OCNC(=[OH+])CC#N; 868.6